Computed conformers (isolated molecules, atoms numbered as in the SMILES, hydrogens last, ±0.004 eV)

O=C(Nc1ccnnc1)Nc1ncncn1:

conformer: shape | energy above the lowest (eV)
1: O1-C2-N3-C4 -1°; C2-N3-C4-C5 1°; O1-C2-N10-C11 -179°; C2-N10-C11-N12 -1°; hydrogen bond N3-H···N12 1.89 Å | 0.000
2: O1-C2-N3-C4 0°; C2-N3-C4-C5 180°; O1-C2-N10-C11 180°; C2-N10-C11-N12 -180°; hydrogen bond N3-H···N16 1.89 Å | 0.064

O=C(Nc1ccnnc1)Nc1onc2c1SCC2:

1: O1-C2-N3-C4 4°; C2-N3-C4-C5 0°; O1-C2-N10-C11 -179°; C2-N10-C11-O12 -145° | 0.000
2: O1-C2-N3-C4 0°; C2-N3-C4-C5 -1°; O1-C2-N10-C11 178°; C2-N10-C11-O12 7° | 0.023
3: O1-C2-N3-C4 0°; C2-N3-C4-C5 -179°; O1-C2-N10-C11 -178°; C2-N10-C11-O12 -7° | 0.078
4: O1-C2-N3-C4 0°; C2-N3-C4-C5 7°; O1-C2-N10-C11 -2°; C2-N10-C11-O12 -162° | 0.082
5: O1-C2-N3-C4 -1°; C2-N3-C4-C5 -172°; O1-C2-N10-C11 -3°; C2-N10-C11-O12 -163° | 0.148

O=C(Nc1ccnnc1)c1cccc2ccnnc12:

1: O1-C2-N3-C4 0°; C2-N3-C4-C5 1°; O1-C2-C10-C11 0°; hydrogen bond N3-H···N18 1.83 Å | 0.000
2: O1-C2-N3-C4 -1°; C2-N3-C4-C5 179°; O1-C2-C10-C11 0°; hydrogen bond N3-H···N18 1.83 Å | 0.052